Enthalpies of isomers, calculated (gas phase, 298.15 K)

C9H18N2 (±0.9 kJ/mol)

{"isomer": "C=C[C@@H](CN)N/C=C\\C(C)C", "relative_enthalpy_kj_per_mol": 2.8}
{"isomer": "C=C[C@@H](CN)N/C=C/C(C)C", "relative_enthalpy_kj_per_mol": 0.0}

C8H16O2 (±0.8 kJ/mol)

{"isomer": "C[C@@H]1C[C@@H](CCO)CCO1", "relative_enthalpy_kj_per_mol": 12.4}
{"isomer": "C[C@@H]1C[C@H](CCO)CCO1", "relative_enthalpy_kj_per_mol": 0.0}

C7H12F2 (±0.8 kJ/mol)

{"isomer": "CC(C)(C)/C=C\\C(F)F", "relative_enthalpy_kj_per_mol": 22.1}
{"isomer": "CC(C)(C)/C=C/C(F)F", "relative_enthalpy_kj_per_mol": 0.0}

C6H7F3N2OS (±2 kJ/mol)

{"isomer": "CC(C)c1nsc(OC(F)(F)F)n1", "relative_enthalpy_kj_per_mol": 6.9}
{"isomer": "C[C@@H](COC(F)(F)F)c1ncsn1", "relative_enthalpy_kj_per_mol": 0.0}

C9H18N2O (±0.9 kJ/mol)

{"isomer": "CC(=O)N/C=C/N(C)CC(C)C", "relative_enthalpy_kj_per_mol": 5.5}
{"isomer": "CC(=O)N/C=C\\N(C)CC(C)C", "relative_enthalpy_kj_per_mol": 0.0}

C7H7NO (±1.7 kJ/mol)

{"isomer": "C#CCN(C=O)CC#C", "relative_enthalpy_kj_per_mol": 329.6}
{"isomer": "C#CC(=O)/C(N)=C/C=C", "relative_enthalpy_kj_per_mol": 233.4}
{"isomer": "C#C[C@@H]1CO[C@@H](C#N)C1", "relative_enthalpy_kj_per_mol": 218.8}
{"isomer": "C#C[C@@H]1C[C@@H](C#N)CO1", "relative_enthalpy_kj_per_mol": 216.0}
{"isomer": "C#C/C(=C\\C=C)C(N)=O", "relative_enthalpy_kj_per_mol": 162.3}
{"isomer": "C=C/C=C(\\C)C(=O)C#N", "relative_enthalpy_kj_per_mol": 113.4}
{"isomer": "C=C/C=C(/C=O)CC#N", "relative_enthalpy_kj_per_mol": 110.8}
{"isomer": "C=C/C=C/C(=O)CC#N", "relative_enthalpy_kj_per_mol": 105.4}
{"isomer": "C=Cn1ccc(=O)cc1", "relative_enthalpy_kj_per_mol": 67.8}
{"isomer": "N#C[C@@H]1CC=CC(=O)C1", "relative_enthalpy_kj_per_mol": 29.3}
{"isomer": "C=Cc1cc[nH]c(=O)c1", "relative_enthalpy_kj_per_mol": 0.7}
{"isomer": "C=Cc1ccnc(O)c1", "relative_enthalpy_kj_per_mol": 0.0}

C14H19N5O2 (±1.3 kJ/mol)

{"isomer": "CC(=O)c1cncc(NC(=O)[C@@H]2C[C@H]3NCC[C@@H]3CN2)n1", "relative_enthalpy_kj_per_mol": 3.4}
{"isomer": "CC(=O)c1cncc(NC(=O)[C@@H]2C[C@@H]3NCC[C@H]3CN2)n1", "relative_enthalpy_kj_per_mol": 2.3}
{"isomer": "CC(=O)c1cncc(NC(=O)[C@@H]2C[C@H]3NCC[C@H]3CN2)n1", "relative_enthalpy_kj_per_mol": 0.6}
{"isomer": "CC(=O)c1cncc(NC(=O)[C@@H]2C[C@@H]3NCC[C@@H]3CN2)n1", "relative_enthalpy_kj_per_mol": 0.0}

C12H18N2O (±1 kJ/mol)

{"isomer": "C#CCC(=O)N[C@@H]1CC[C@H]2CCNC[C@@H]21", "relative_enthalpy_kj_per_mol": 9.5}
{"isomer": "C#CCC(=O)N[C@@H]1CC[C@@H]2CCNC[C@H]21", "relative_enthalpy_kj_per_mol": 6.4}
{"isomer": "C#CCC(=O)N[C@@H]1CC[C@H]2CCNC[C@H]21", "relative_enthalpy_kj_per_mol": 3.8}
{"isomer": "C#CCC(=O)N[C@@H]1CC[C@@H]2CCNC[C@@H]21", "relative_enthalpy_kj_per_mol": 0.0}